## Reaction energies (computed, gas phase, 298.15 K, ±0.04 eV)

reaction	reaction enthalpy (eV)
OCc1ccc2ccc(CO)nc2c1 + O[N+](=O)[O-] (nitric acid) = O=[N+]([O-])c1cc(CO)cc2nc(CO)ccc12 + O (water)	-1.134
OCc1ccc2ccc(CO)nc2c1 + ClCl (chlorine) = OCc1ccc2cc(Cl)c(CO)cc2n1 + Cl (hydrogen chloride)	-1.254
OCc1ccc2ccc(CO)nc2c1 + ClCl (chlorine) = OCc1cc(Cl)c2ccc(CO)nc2c1 + Cl (hydrogen chloride)	-1.259
OCc1ccc2ccc(CO)nc2c1 + C (methane) = CO (methanol) + Cc1ccc2ccc(CO)nc2c1	0.195
OCc1ccc2ccc(CO)nc2c1 + ClCl (chlorine) = OCc1ccc2ccc(C(O)Cl)nc2c1 + Cl (hydrogen chloride)	-1.440
OCc1ccc2ccc(CO)nc2c1 = O=Cc1ccc2ccc(CO)cc2n1 + [H][H] (hydrogen)	0.784
OCc1ccc2ccc(CO)nc2c1 + C (methane) = CO (methanol) + Cc1ccc2ccc(CO)cc2n1	0.305
OCc1ccc2ccc(CO)nc2c1 = O=Cc1ccc2ccc(CO)nc2c1 + [H][H] (hydrogen)	0.622